Calculated electron affinities of radicals (isolated molecules, 298.15 K, ±0.019 eV)

radical	anion	electron affinity (eV)
[NH]Nc1nc[nH]n1	[NH-]Nc1nc[nH]n1	0.263
CN[CH]C(C)=O	CN[CH-]C(C)=O	1.062
C[N]CC(C)=O	C[N-]CC(C)=O	1.160
CC(C)CCO[O]	CC(C)CCO[O-]	1.326
C=CCC[CH]C(=O)O	C=CCC[CH-]C(=O)O	1.783
[CH2]C(=O)CNC	[CH2-]C(=O)CNC	2.025
NNC1=N[N]C=N1	NNc1nc[n-]n1	2.742
C=CCCCC([O])=O	C=CCCCC(=O)[O-]	3.434
O=Cc1nnc2ncc(C(=O)OB(O)O)c([S])c2n1	O=Cc1nnc2ncc(C(=O)OB(O)O)c([S-])c2n1	4.073